# Bonds broken and formed, computed (isolated molecules, 298.15 K, bond dissociation enthalpies in kJ/mol, ±3 kJ/mol)

NC(=O)c1cccc(C=CCCO)c1 + ClCl -> NC(=O)c1cccc(C=CC(Cl)CO)c1 + Cl: ΔH -128.0 kJ/mol
  broken: C-H in NC(=O)c1cccc(C=CCCO)c1 350.0, Cl-Cl in ClCl 242.0
  formed: C-Cl in NC(=O)c1cccc(C=CC(Cl)CO)c1 288.9, H-Cl in Cl 431.1